Heats of reaction (calculated, gas phase, 298.15 K, ±2 kJ/mol)

| reaction | type | ΔH (kJ/mol) |
| --- | --- | --- |
| CN=C(C)CC#N + C (methane) -> C#N (hydrogen cyanide) + CCC(C)=NC | exchange of groups with methane | 36 |
| CN=C(C)CC(=O)O + CN (methylamine) -> CN=C(C)CC(=O)NC + O (water) | condensation of the acid with methylamine | -24 |
| CN=C(C)CC(C)=O + ClCl (chlorine) -> CC(=O)CC(C)=NCCl + Cl (hydrogen chloride) | chlorination of a saturated carbon | -121 |
| CN=C(C)CCO + C (methane) -> CCO (ethanol) + CN=C(C)C | exchange of groups with methane | 25 |
| CN=C(C)CCl + C (methane) -> CCl (chloromethane) + CN=C(C)C | exchange of groups with methane | 13 |
| CN=C(C)CO -> CN=C(C)C=O + [H][H] (hydrogen) | loss of hydrogen from the alcohol | 81 |
| CN=C(C)F + ClCl (chlorine) -> CC(F)=NCCl + Cl (hydrogen chloride) | chlorination of a saturated carbon | -113 |
| CN=C(C)N + [H][H] (hydrogen) -> CNC(C)N | hydrogenation of the C=N bond | -44 |